Electron affinities of radicals (calculated, gas phase, 298.15 K, machine-learned potential, ±0.019 eV)

radical: anion; electron affinity (eV)
C=CC=NC[NH]: C=CC=NC[NH-]; 1.064
[CH2]S(=O)CC(C)=O: [CH2-]S(=O)CC(C)=O; 2.083
[CH2]C(=O)CS(C)=O: [CH2-]C(=O)CS(C)=O; 2.451
[C]#CCC1CC=CCC1: [C-]#CCC1CC=CCC1; 2.957